Conformers, computed (isolated molecules, atoms numbered as in the SMILES, hydrogens last, from a machine-learned potential, ±0.4 kJ/mol)

**C=C(C)C[C@H](CN)CO**

conformer	shape	energy above the lowest (kJ/mol)
1	C1-C2-C4-C5 119°; C2-C4-C5-C6 -52°; C4-C5-C6-N7 -60°; C5-C6-N7-H20 76°; C4-C5-C8-O9 58°; hydrogen bond O9-H···N7 1.99 Å	0.0
2	C1-C2-C4-C5 -108°; C2-C4-C5-C6 -168°; C4-C5-C6-N7 -63°; C5-C6-N7-H20 73°; C4-C5-C8-O9 57°; hydrogen bond O9-H···N7 2.00 Å	3.6
3	C1-C2-C4-C5 9°; C2-C4-C5-C6 -164°; C4-C5-C6-N7 178°; C5-C6-N7-H20 170°; C4-C5-C8-O9 -168°; hydrogen bond O9-H···N7 1.99 Å	5.8
4	C1-C2-C4-C5 -94°; C2-C4-C5-C6 64°; C4-C5-C6-N7 172°; C5-C6-N7-H20 169°; C4-C5-C8-O9 -163°; hydrogen bond O9-H···N7 1.98 Å	9.8
5	C1-C2-C4-C5 -116°; C2-C4-C5-C6 -175°; C4-C5-C6-N7 -177°; C5-C6-N7-H20 79°; C4-C5-C8-O9 68°	13.5

**C=C(C)C[C@H](CO)C(C)(C)C**

conformer	shape	energy above the lowest (kJ/mol)
1	C1-C2-C4-C5 114°; C2-C4-C5-C6 -64°; C4-C5-C6-O7 -65°; C5-C6-O7-H22 168°; C4-C5-C8-C9 -74°	0.0
2	C1-C2-C4-C5 105°; C2-C4-C5-C6 -71°; C4-C5-C6-O7 -63°; C5-C6-O7-H22 -77°; C4-C5-C8-C9 -75°	4.3
3	C1-C2-C4-C5 -13°; C2-C4-C5-C6 -72°; C4-C5-C6-O7 -67°; C5-C6-O7-H22 168°; C4-C5-C8-C9 168°	4.7
4	C1-C2-C4-C5 125°; C2-C4-C5-C6 -59°; C4-C5-C6-O7 164°; C5-C6-O7-H22 -168°; C4-C5-C8-C9 -52°	7.2
5	C1-C2-C4-C5 -125°; C2-C4-C5-C6 -164°; C4-C5-C6-O7 -65°; C5-C6-O7-H22 175°; C4-C5-C8-C9 42°	7.3